# Dissociation curves (computed, isolated molecules, molecules kept rigid in the shapes that they have in contact, zero with the same shapes far apart, ±0.004 eV)

## Fn1cccc1 and CF, C···C

| distance (Å) | interaction energy (eV) |
| --- | --- |
| 3.03 | -0.035 |
| 3.23 | -0.096 |
| 3.43 | -0.110 |
| 3.63 | -0.102 |
| 3.83 | -0.088 |
| 4.13 | -0.066 |
| 4.43 | -0.048 |
| 4.93 | -0.028 |
| 5.43 | -0.017 |
| 6.43 | -0.007 |
| 7.43 | -0.004 |
| 9.43 | -0.001 |

## CS(C)=O and N#N, S···N

| distance (Å) | interaction energy (eV) |
| --- | --- |
| 3.54 | -0.030 |
| 3.74 | -0.056 |
| 3.94 | -0.062 |
| 4.14 | -0.059 |
| 4.34 | -0.052 |
| 4.64 | -0.040 |
| 4.94 | -0.030 |
| 5.44 | -0.018 |
| 5.94 | -0.011 |
| 6.94 | -0.005 |
| 7.94 | -0.002 |
| 9.94 | -0.001 |

## C1CCOC1 and O=C=O, O···C

| distance (Å) | interaction energy (eV) |
| --- | --- |
| 2.28 | -0.049 |
| 2.48 | -0.167 |
| 2.68 | -0.192 |
| 2.88 | -0.178 |
| 3.08 | -0.151 |
| 3.38 | -0.110 |
| 3.68 | -0.078 |
| 4.18 | -0.044 |
| 4.68 | -0.026 |
| 5.68 | -0.010 |
| 6.68 | -0.005 |
| 8.68 | -0.002 |

## COCC(Cl)Cl and C=O, O···C

| distance (Å) | interaction energy (eV) |
| --- | --- |
| 2.42 | -0.096 |
| 2.62 | -0.177 |
| 2.82 | -0.195 |
| 3.02 | -0.184 |
| 3.22 | -0.163 |
| 3.52 | -0.129 |
| 3.82 | -0.099 |
| 4.32 | -0.064 |
| 4.82 | -0.043 |
| 5.82 | -0.021 |
| 6.82 | -0.012 |
| 8.82 | -0.005 |

## [H][H] and CC(C)(C)C, H···C

| distance (Å) | interaction energy (eV) |
| --- | --- |
| 2.85 | -0.007 |
| 3.05 | -0.016 |
| 3.25 | -0.019 |
| 3.45 | -0.018 |
| 3.65 | -0.016 |
| 3.95 | -0.012 |
| 4.25 | -0.009 |
| 4.75 | -0.005 |
| 5.25 | -0.003 |
| 6.25 | -0.001 |
| 7.25 | -0.001 |
| 9.25 | 0.000 |

## CNC(N)=O and CNC, H···N

| distance (Å) | interaction energy (eV) |
| --- | --- |
| 1.56 | -0.154 |
| 1.76 | -0.358 |
| 1.96 | -0.404 |
| 2.16 | -0.379 |
| 2.36 | -0.328 |
| 2.66 | -0.246 |
| 2.96 | -0.177 |
| 3.46 | -0.099 |
| 3.96 | -0.056 |
| 4.96 | -0.019 |
| 5.96 | -0.007 |
| 7.96 | -0.001 |